## Enthalpies of homolysis, calculated (isolated molecules, 298.15 K, ±0.5 kcal/mol)

### N#CC1COC(O)C1

bond: radicals formed | enthalpy of homolysis (kcal/mol)
C-C: [C]#N + OC1C[CH]CO1 | 117.7
O-H: N#CC1COC([O])C1 + [H] | 107.4
C-H: N#CC1[CH]C(O)OC1 + [H] | 101.7
C-O: N#CC1C[CH]OC1 + [OH] | 99.1
C-H: N#CC1CO[C](O)C1 + [H] | 96.9
C-H: N#CC1[CH]OC(O)C1 + [H] | 95.8
C-H: N#C[C]1COC(O)C1 + [H] | 90.1

### N#CC1COC([N+](=O)[O-])C1

C-C: [C]#N + O=[N+]([O-])C1C[CH]CO1 | 116.0
C-H: N#CC1[CH]C([N+](=O)[O-])OC1 + [H] | 101.0
C-H: N#CC1[CH]OC([N+](=O)[O-])C1 + [H] | 97.7
C-H: N#CC1CO[C]([N+](=O)[O-])C1 + [H] | 93.7
C-H: N#C[C]1COC([N+](=O)[O-])C1 + [H] | 90.8
C-N: N#CC1C[CH]OC1 + O=[N+][O-] | 58.4

### NC(=O)C1CC(Br)CO1

N-H: [NH]C(=O)C1CC(Br)CO1 + [H] | 115.8
C-N: [NH2] + O=[C]C1CC(Br)CO1 | 102.5
C-H: NC(=O)C1C[C](Br)CO1 + [H] | 98.1
C-H: NC(=O)C1[CH]C(Br)CO1 + [H] | 95.9
C-H: NC(=O)C1CC(Br)[CH]O1 + [H] | 90.0
C-H: NC(=O)[C]1CC(Br)CO1 + [H] | 87.0
C-C: N[C]=O + BrC1C[CH]OC1 | 84.9
C-Br: NC(=O)C1C[CH]CO1 + [Br] | 69.0

### NC(=O)C1CC(C(=O)O)CO1

N-H: [NH]C(=O)C1CC(C(=O)O)CO1 + [H] | 115.7
O-H: NC(=O)C1CC(C([O])=O)CO1 + [H] | 109.9
C-O: NC(=O)C1CC([C]=O)CO1 + [OH] | 109.9
C-N: [NH2] + O=[C]C1CC(C(=O)O)CO1 | 102.0
C-H: NC(=O)C1[CH]C(C(=O)O)CO1 + [H] | 98.6
C-H: NC(=O)C1CC(C(=O)O)[CH]O1 + [H] | 95.0
C-H: NC(=O)C1C[C](C(=O)O)CO1 + [H] | 91.0
C-C: NC(=O)C1C[CH]CO1 + O=[C]O | 90.2
C-H: NC(=O)[C]1CC(C(=O)O)CO1 + [H] | 86.7
C-C: N[C]=O + O=C(O)C1C[CH]OC1 | 84.6

### NC(=O)C1CC(Cc2ccccc2)CO1

N-H: [NH]C(=O)C1CC(Cc2ccccc2)CO1 + [H] | 116.4
C-H: NC(=O)C1CC(Cc2cc[c]cc2)CO1 + [H] | 113.4
C-H: NC(=O)C1CC(Cc2c[c]ccc2)CO1 + [H] | 113.0
C-H: NC(=O)C1CC(Cc2[c]cccc2)CO1 + [H] | 113.0
C-C: [CH2]C1COC(C(N)=O)C1 + [c]1ccccc1 | 103.5
C-N: [NH2] + O=[C]C1CC(Cc2ccccc2)CO1 | 102.6
C-H: NC(=O)C1[CH]C(Cc2ccccc2)CO1 + [H] | 99.8
C-H: NC(=O)C1C[C](Cc2ccccc2)CO1 + [H] | 97.9
C-H: NC(=O)C1CC(Cc2ccccc2)[CH]O1 + [H] | 95.4
C-H: NC(=O)C1CC([CH]c2ccccc2)CO1 + [H] | 88.9
C-H: NC(=O)[C]1CC(Cc2ccccc2)CO1 + [H] | 86.5
C-C: N[C]=O + [CH]1CC(Cc2ccccc2)CO1 | 85.2
C-C: NC(=O)C1C[CH]CO1 + [CH2]c1ccccc1 | 77.3

### NC(=O)C1CC(Cl)CO1

N-H: [NH]C(=O)C1CC(Cl)CO1 + [H] | 116.0
C-N: [NH2] + O=[C]C1CC(Cl)CO1 | 102.5
C-H: NC(=O)C1[CH]C(Cl)CO1 + [H] | 97.8
C-H: NC(=O)C1C[C](Cl)CO1 + [H] | 97.4
C-H: NC(=O)C1CC(Cl)[CH]O1 + [H] | 92.2
C-H: NC(=O)[C]1CC(Cl)CO1 + [H] | 87.0
C-C: N[C]=O + ClC1C[CH]OC1 | 84.6
C-Cl: NC(=O)C1C[CH]CO1 + [Cl] | 83.1

### NC(=O)C1CC(F)CO1

N-H: [NH]C(=O)C1CC(F)CO1 + [H] | 116.2
C-F: NC(=O)C1C[CH]CO1 + [F] | 112.9
C-N: [NH2] + O=[C]C1CC(F)CO1 | 102.3
C-H: NC(=O)C1C[C](F)CO1 + [H] | 101.5
C-H: NC(=O)C1[CH]C(F)CO1 + [H] | 99.7
C-H: NC(=O)C1CC(F)[CH]O1 + [H] | 93.7
C-H: NC(=O)[C]1CC(F)CO1 + [H] | 86.8
C-C: N[C]=O + FC1C[CH]OC1 | 84.7

### NC(=O)C1CC(O)CO1

N-H: [NH]C(=O)C1CC(O)CO1 + [H] | 115.0
O-H: NC(=O)C1CC([O])CO1 + [H] | 106.6
C-N: [NH2] + O=[C]C1CC(O)CO1 | 102.3
C-H: NC(=O)C1[CH]C(O)CO1 + [H] | 100.5
C-H: NC(=O)C1C[C](O)CO1 + [H] | 97.4
C-O: NC(=O)C1C[CH]CO1 + [OH] | 95.2
C-H: NC(=O)C1CC(O)[CH]O1 + [H] | 95.1
C-H: NC(=O)[C]1CC(O)CO1 + [H] | 88.8
C-C: N[C]=O + OC1C[CH]OC1 | 84.6